Geometry, calculated (gas phase, Å, at the energy minimum)

21
C9H10N2
H -1.6805 2.3304 -0.3580
C -0.1058 0.1352 0.0923
N -0.9002 -2.2352 1.2335
C 1.0252 -4.5458 -0.5298
H 0.1974 2.5277 1.3794
C 0.5522 -3.5019 -0.1553
H -1.3681 1.5314 -1.9016
H -2.1060 -1.0226 2.3651
N -1.0232 0.1458 1.0679
C -1.3642 -1.0358 1.5773
C -0.9246 2.1475 -1.1200
H 1.0297 1.2716 -1.2725
H -0.6331 3.1012 -1.5581
H 1.1886 -1.0832 -1.1361
C 0.4488 -1.0596 -0.3498
H 1.8003 1.8819 1.0143
C 0.2888 1.4642 -0.4935
C 0.0175 -2.2362 0.2566
C 0.9163 2.3491 0.5812
H 1.4323 -5.4735 -0.8475
H 1.2086 3.3078 0.1545
SMILES: C#Cc1cc(C(C)C)ncn1

25
C9H11NO4
H 1.4317 0.1035 0.5015
N 1.1173 0.3069 -0.4410
H -1.4669 -0.0632 0.4129
H -1.6960 -1.6665 -0.2734
C -1.3848 -2.4262 2.2500
C -0.9554 -0.9976 0.1618
C 0.6674 1.6212 -0.5259
H -0.4330 3.8118 -2.5406
H 2.3432 -0.8906 -1.4811
C 0.8875 -2.0079 -1.1988
C 0.1490 -0.7173 -0.8469
H -0.0539 4.7691 -0.0094
C -0.4273 -1.5967 1.4483
C 0.1243 3.7748 -0.3774
O 2.1439 -1.8341 -1.6108
C 0.5992 2.6414 0.3663
H 0.8546 2.5928 1.4096
H -1.5500 -3.3624 1.7145
H -2.3489 -1.9253 2.3353
O 0.2640 2.0224 -1.7559
H -0.3010 -0.3749 -1.7804
O 0.7197 -1.4081 1.8034
C -0.0727 3.3460 -1.6434
H -0.9728 -2.6333 3.2322
O 0.3610 -3.0859 -1.1506
SMILES: CC(=O)C[C@@H](Nc1ccco1)C(=O)O

17
C5H10N2
C -0.6075 -0.0944 0.2521
C -0.4283 -0.3370 -2.1068
C -0.5425 0.1545 1.6993
N 0.4553 1.0693 2.2310
H -1.5155 -0.3419 -2.1184
H 1.8034 -1.6722 -1.2855
H 0.1794 1.3818 3.1537
H 2.0126 0.0539 -0.9332
H -0.0656 -1.0704 -2.8247
H -2.5852 1.0381 0.6065
H -0.7077 -0.6667 2.3950
N 0.0357 -0.6908 -0.7814
C 1.4712 -0.8550 -0.6474
H 1.7079 -1.0870 0.3869
H -0.0772 0.6561 -2.4101
C -1.6297 0.5674 0.7393
H 0.4938 1.8940 1.6437
SMILES: CN(C)C1=C[C@@H]1N

28
C10H7ClN4O4S2
C -0.8213 -1.6243 -1.7214
O -1.0516 0.3952 3.0017
Cl -1.8209 2.5342 0.6577
H -1.2114 -0.4655 0.6915
O 0.3922 -3.4678 -2.0660
C -0.5543 3.1635 1.5823
H 1.8549 -1.4628 -2.1418
S 0.3092 0.7542 2.7561
C 0.2078 -1.0455 -0.8335
H -2.8513 -2.3925 -3.0643
O -2.2225 0.2888 -1.5346
S -0.1122 4.7984 1.5895
C 1.5555 -1.0381 -1.1958
H 0.2409 -4.2909 -2.5381
H 2.8751 0.4632 1.5527
N 1.1882 4.5243 2.6306
O 1.3367 0.5186 3.7147
H -3.8698 -0.9799 -2.9263
H 3.5547 -0.4943 -0.6448
C 2.5153 -0.4895 -0.3510
C 0.3286 2.4907 2.3962
C -0.1770 -0.4848 0.3853
N -3.0341 -1.4805 -2.6904
N 1.2873 3.2839 2.9514
C 0.7955 0.0464 1.2202
C -2.0911 -0.8398 -1.9716
C 2.1436 0.0515 0.8713
N -0.7682 -2.7569 -2.3219
SMILES: NC(=O)/C(=N/O)c1cccc(S(=O)(=O)c2nnsc2Cl)c1

24
C11H11NO
C -1.0500 1.3309 -1.2638
H -1.1525 1.7195 -0.2596
C -1.9965 0.8097 -3.4202
C 1.0953 -0.6114 3.1486
C 0.3492 -0.5549 0.7430
N 1.3417 0.9776 -0.8791
C 1.3650 0.3844 0.2565
C 0.2008 0.8901 -1.7004
H -0.4896 -1.7920 2.2045
H -2.8455 0.7804 -4.0876
H 0.0473 -1.6001 4.7261
H 1.7267 -1.1518 5.1144
H -0.6242 0.0106 -4.8664
H -3.1038 1.6449 -1.7820
O 1.7639 0.4034 3.1370
C 1.0657 -1.5302 4.3418
H -0.3400 -0.9350 -0.0009
H 2.2314 0.5519 0.8831
H 1.3320 0.1270 -3.3477
C -0.7464 0.3790 -3.8576
C -2.1409 1.2936 -2.1253
C 0.2497 -1.0276 1.9984
C 0.3524 0.4354 -3.0115
H 1.3684 -2.5356 4.0483
SMILES: CC(=O)/C=C\C=N/c1ccccc1